Calculated bond dissociation enthalpies (isolated molecules, 298.15 K, machine-learned potential, ±1.8 kJ/mol)

CC(C)CCC(N)=O:

bond: radicals formed | bond dissociation enthalpy (kJ/mol)
- N-H: CC(C)CCC([NH])=O + [H] | 469
- C-H: [CH2]C(C)CCC(N)=O + [H] | 424
- C-H: CC(C)[CH]CC(N)=O + [H] | 420
- C-N: CC(C)CC[C]=O + [NH2] | 412
- C-H: C[C](C)CCC(N)=O + [H] | 406
- C-H: CC(C)C[CH]C(N)=O + [H] | 392
- C-C: [CH3] + C[CH]CCC(N)=O | 370
- C-C: C[CH]C + [CH2]CC(N)=O | 367
- C-C: [CH2]CC(C)C + N[C]=O | 365
- C-C: [CH2]C(C)C + [CH2]C(N)=O | 360

CC(C)CCC=O:

- C-H: [CH2]C(C)CCC=O + [H] | 424
- C-H: CC(C)[CH]CC=O + [H] | 416
- C-H: C[C](C)CCC=O + [H] | 406
- C-H: CC(C)C[CH]C=O + [H] | 376
- C-H: CC(C)CC[C]=O + [H] | 373
- C-C: [CH3] + C[CH]CCC=O | 368
- C-C: C[CH]C + [CH2]CC=O | 365
- C-C: [CH2]CC(C)C + [CH]=O | 350
- C-C: [CH2]C(C)C + [CH2]C=O | 345

CC(C)CCCO:

- O-H: CC(C)CCC[O] + [H] | 436
- C-H: [CH2]C(C)CCCO + [H] | 425
- C-H: CC(C)C[CH]CO + [H] | 414
- C-H: CC(C)[CH]CCO + [H] | 413
- C-H: C[C](C)CCCO + [H] | 404
- C-H: CC(C)CC[CH]O + [H] | 397
- C-O: [CH2]CCC(C)C + [OH] | 393
- C-C: [CH2]C(C)C + [CH2]CO | 372
- C-C: [CH3] + C[CH]CCCO | 367
- C-C: C[CH]C + [CH2]CCO | 364
- C-C: [CH2]CC(C)C + [CH2]O | 360

CC(C)CCF:

- C-F: [CH2]CC(C)C + [F] | 471
- C-H: [CH2]C(C)CCF + [H] | 423
- C-H: CC(C)[CH]CF + [H] | 416
- C-H: CC(C)C[CH]F + [H] | 412
- C-H: C[C](C)CCF + [H] | 403
- C-C: [CH2]C(C)C + [CH2]F | 382
- C-C: C[CH]C + [CH2]CF | 367
- C-C: [CH3] + C[CH]CCF | 367